Reaction energies, computed (isolated molecules, 298.15 K, ±0.8 kcal/mol)

{"reaction": "CC(C)CC(C)(C)C=O + [H][H] (hydrogen) -> CC(C)CC(C)(C)CO", "delta_h_kcal_per_mol": -14.7}
{"reaction": "CC(C)(Cl)CC(C)(C)CO + Cl (hydrogen chloride) -> CC(C)CC(C)(C)CO + ClCl (chlorine)", "delta_h_kcal_per_mol": 33.3}
{"reaction": "CC(C)CC(C)(C)C(O)Cl + Cl (hydrogen chloride) -> CC(C)CC(C)(C)CO + ClCl (chlorine)", "delta_h_kcal_per_mol": 34.0}
{"reaction": "CC(C)CC(C)C + CCO (ethanol) -> CC(C)CC(C)(C)CO + C (methane)", "delta_h_kcal_per_mol": -2.5}
{"reaction": "CC(C)(Cl)CC(C)(C)Cc1ccccc1 + Cl (hydrogen chloride) -> CC(C)CC(C)(C)Cc1ccccc1 + ClCl (chlorine)", "delta_h_kcal_per_mol": 31.0}
{"reaction": "CC(C)CC(C)(C)Cc1cccc([N+](=O)[O-])c1 + O (water) -> CC(C)CC(C)(C)Cc1ccccc1 + O[N+](=O)[O-] (nitric acid)", "delta_h_kcal_per_mol": 31.5}
{"reaction": "CC(CCl)CC(C)(C)Cc1ccccc1 + Cl (hydrogen chloride) -> CC(C)CC(C)(C)Cc1ccccc1 + ClCl (chlorine)", "delta_h_kcal_per_mol": 28.9}
{"reaction": "CC(C)CC(C)(C)Cc1cccc(Cl)c1 + Cl (hydrogen chloride) -> CC(C)CC(C)(C)Cc1ccccc1 + ClCl (chlorine)", "delta_h_kcal_per_mol": 30.0}
{"reaction": "CC(C)(C)Cc1ccccc1 + CC(C)C (isobutane) -> CC(C)CC(C)(C)Cc1ccccc1 + C (methane)", "delta_h_kcal_per_mol": 0.7}
{"reaction": "CC(C)CC(C)(C)Cc1ccc([N+](=O)[O-])cc1 + O (water) -> CC(C)CC(C)(C)Cc1ccccc1 + O[N+](=O)[O-] (nitric acid)", "delta_h_kcal_per_mol": 30.3}
{"reaction": "CC(C)CC(C)(C)Cc1ccccc1Cl + Cl (hydrogen chloride) -> CC(C)CC(C)(C)Cc1ccccc1 + ClCl (chlorine)", "delta_h_kcal_per_mol": 29.1}
{"reaction": "CC (ethane) + CC(C)CC(C)Cc1ccccc1 -> CC(C)CC(C)(C)Cc1ccccc1 + C (methane)", "delta_h_kcal_per_mol": -2.4}